**Conformers of N[C@H](C[C@H]1CO1)c1ccc([N+](=O)[O-])cc1, calculated (isolated molecules, atoms numbered as in the SMILES, hydrogens last, machine-learned potential, ±0.4 kJ/mol)**

conformer	shape	relative energy (kJ/mol)
1	H16-N1-C2-C3 -166°; N1-C2-C3-C4 72°; C2-C3-C4-C5 -142°; N1-C2-C7-C8 -149°; C9-C10-N11-O12 178°; hydrogen bond N1-H···O6 2.19 Å	0.0
2	H16-N1-C2-C3 -176°; N1-C2-C3-C4 179°; C2-C3-C4-C5 -135°; N1-C2-C7-C8 -144°; C9-C10-N11-O12 180°	0.9
3	H16-N1-C2-C3 -176°; N1-C2-C3-C4 177°; C2-C3-C4-C5 95°; N1-C2-C7-C8 -139°; C9-C10-N11-O12 -179°	4.8
4	H16-N1-C2-C3 59°; N1-C2-C3-C4 176°; C2-C3-C4-C5 -132°; N1-C2-C7-C8 -139°; C9-C10-N11-O12 180°	6.0
5	H16-N1-C2-C3 -62°; N1-C2-C3-C4 -63°; C2-C3-C4-C5 -154°; N1-C2-C7-C8 30°; C9-C10-N11-O12 -179°	7.5